## Enthalpies of isomers of C13H14O2S (calculated, isolated molecules, 298.15 K, ±0.3 kcal/mol)

isomer	relative enthalpy (kcal/mol)
C=C/C=C(/C(=O)[S@@](C)=O)c1ccc(C)cc1	0.0
C=C/C=C(\C(=O)[S@@](C)=O)c1ccc(C)cc1	2.1